**Bonds broken and formed, computed (gas phase, 298.15 K, bond dissociation enthalpies in kcal/mol, machine-learned potential, ±0.5 kcal/mol)**

OCC=CCc1ccccc1 + F (hydrogen fluoride) → OCF + C=CCc1ccccc1 (allylbenzene)
Broken: C-C in OCC=CCc1ccccc1 98.2, F-H in F (hydrogen fluoride) 136.3
Formed: C-F in OCF 116.6, C-H in C=CCc1ccccc1 (allylbenzene) 111.5
ΔH = 234.5 - 228.1 = 6.4 kcal/mol

N#Cc1ncno1 + N (ammonia) → Nc1ncno1 + C#N (hydrogen cyanide)
Broken: C-C in N#Cc1ncno1 130.6, N-H in N (ammonia) 107.2
Formed: C-N in Nc1ncno1 118.0, C-H in C#N (hydrogen cyanide) 126.3
ΔH = 237.8 - 244.3 = -6.5 kcal/mol